Enthalpies of isomers (computed, gas phase, 298.15 K)

C9H5N5 (±3 kJ/mol)

isomer,ΔH relative to the lowest isomer listed (kJ/mol)
c1cc2c(cn1)nnc1cnncc12,57.8
c1cc2cc3nnncc3cc2nn1,132.7
c1cc2ccc3nncnc3c2nn1,52.0
c1cc2nc3ccnnc3nc2cn1,0.0

C10H15ClO3 (±1 kJ/mol)

isomer,ΔH relative to the lowest isomer listed (kJ/mol)
O=C[C@@H]1CC[C@H](O)[C@@H](C(=O)CCl)CC1,1.6
O=C[C@H]1CC[C@H](O)[C@H](C(=O)CCl)CC1,0.0
O=C[C@H]1CC[C@@H](O)[C@@H](C(=O)CCl)CC1,7.2
O=C[C@H]1CC[C@H](O)[C@@H](C(=O)CCl)CC1,4.9

C17H32O (±3 kJ/mol)

isomer,ΔH relative to the lowest isomer listed (kJ/mol)
CC[C@H]1CC[C@]2(OC)CC[C@@H](C(C)(C)C)C[C@H]2C1,0.0
CC(C)(C)[C@H]1CCC[C@H]2C[C@@H](CCO)CC[C@@H]2C1,13.4

C2H4FNOS (±1.2 kJ/mol)

isomer,ΔH relative to the lowest isomer listed (kJ/mol)
O=N[C@H](F)CS,71.8
O/N=C(\S)CF,0.0

C4H3F4NO (±0.8 kJ/mol)

isomer,ΔH relative to the lowest isomer listed (kJ/mol)
O=C(CF)/N=C\C(F)(F)F,2.3
O=C(CF)/N=C/C(F)(F)F,0.0

C5H11BrN2 (±0.8 kJ/mol)

isomer,ΔH relative to the lowest isomer listed (kJ/mol)
CN(C)C/C=N\CBr,9.8
CN(C)C/C=N/CBr,0.0

C6H8O3 (±0.8 kJ/mol)

isomer,ΔH relative to the lowest isomer listed (kJ/mol)
C=C[C@H]1C[C@H](O)C(=O)O1,1.3
C=C[C@H]1C[C@@H](O)C(=O)O1,0.0

C5H11NO6S2 (±3 kJ/mol)

isomer,ΔH relative to the lowest isomer listed (kJ/mol)
CS(=O)(=O)COC(=O)[C@H](N)S(C)(=O)=O,12.6
COC(=O)CNS(=O)(=O)CS(C)(=O)=O,11.7
COC(=O)CS(=O)(=O)NCS(C)(=O)=O,0.0